Conformers (computed, isolated molecules, atoms numbered as in the SMILES, hydrogens last, ±0.004 eV)

**NNc1ccc(C(=O)O)cc1**

conformer	shape	energy above the lowest (eV)
1	H12-N1-N2-C3 -36°; N1-N2-C3-C4 160°; C5-C6-C7-O8 -1°; C6-C7-O9-H17 -180°	0.000
2	H12-N1-N2-C3 -37°; N1-N2-C3-C4 160°; C5-C6-C7-O8 180°; C6-C7-O9-H17 180°	0.001
3	H12-N1-N2-C3 -94°; N1-N2-C3-C4 -20°; C5-C6-C7-O8 179°; C6-C7-O9-H17 180°	0.036
4	H12-N1-N2-C3 -37°; N1-N2-C3-C4 -22°; C5-C6-C7-O8 162°; C6-C7-O9-H17 -8°	0.268

**CN(C)CN(C=O)CCCO**

conformer	shape	energy above the lowest (eV)
1	C1-N2-C4-N5 -161°; N2-C4-N5-C6 -116°; C4-N5-C6-O7 -172°; C4-N5-C8-C9 -121°; N5-C8-C9-C10 54°; hydrogen bond O11-H···N2 1.95 Å	0.000
2	C1-N2-C4-N5 63°; N2-C4-N5-C6 71°; C4-N5-C6-O7 179°; C4-N5-C8-C9 -87°; N5-C8-C9-C10 -62°; hydrogen bond O11-H···O7 1.93 Å	0.043
3	C1-N2-C4-N5 -69°; N2-C4-N5-C6 -56°; C4-N5-C6-O7 -178°; C4-N5-C8-C9 -93°; N5-C8-C9-C10 -63°; hydrogen bond O11-H···O7 1.93 Å	0.075
4	C1-N2-C4-N5 73°; N2-C4-N5-C6 -103°; C4-N5-C6-O7 8°; C4-N5-C8-C9 -107°; N5-C8-C9-C10 78°; hydrogen bond O11-H···N2 1.83 Å	0.115
5	C1-N2-C4-N5 169°; N2-C4-N5-C6 110°; C4-N5-C6-O7 -177°; C4-N5-C8-C9 97°; N5-C8-C9-C10 175°	0.156